**Computed reaction thermochemistry (isolated molecules, 298.15 K, ±0.5 kcal/mol)**

{"reaction": "O=C(O)OCCCl + CO = COC(=O)OCCCl + O", "heat_of_reaction_kcal_per_mol": -4.8}
{"reaction": "O=C(O)OCCCl + C = CCCl + COC(=O)O", "heat_of_reaction_kcal_per_mol": 3.4}
{"reaction": "O=C(O)OCCCl + CN = CNC(=O)OCCCl + O", "heat_of_reaction_kcal_per_mol": -9.6}
{"reaction": "O=C(O)OCCCl + ClCl = O=C(O)OC(Cl)CCl + Cl", "heat_of_reaction_kcal_per_mol": -29.1}
{"reaction": "O=C(O)OCCc1ccccc1 + CO = COC(=O)OCCc1ccccc1 + O", "heat_of_reaction_kcal_per_mol": -4.6}
{"reaction": "O=C(O)OCCc1ccccc1 + O[N+](=O)[O-] = O=C(O)OCCc1cccc([N+](=O)[O-])c1 + O", "heat_of_reaction_kcal_per_mol": -30.4}
{"reaction": "O=C(O)OCCc1ccccc1 + ClCl = O=C(O)OCCc1ccc(Cl)cc1 + Cl", "heat_of_reaction_kcal_per_mol": -29.3}
{"reaction": "O=C(O)OCCc1ccccc1 + O[N+](=O)[O-] = O=C(O)OCCc1ccccc1[N+](=O)[O-] + O", "heat_of_reaction_kcal_per_mol": -28.3}
{"reaction": "O=C(O)OCF + CO = COC(=O)OCF + O", "heat_of_reaction_kcal_per_mol": -5.0}
{"reaction": "O=C(O)OCF + CN = CNC(=O)OCF + O", "heat_of_reaction_kcal_per_mol": -10.1}
{"reaction": "O=C(O)OCF + O = O=C(O)O + OCF", "heat_of_reaction_kcal_per_mol": -0.5}
{"reaction": "O=C(O)OCF + ClCl = O=C(O)OC(F)Cl + Cl", "heat_of_reaction_kcal_per_mol": -27.7}
{"reaction": "O=C(O)OCO + O = O=C(O)O + OCO", "heat_of_reaction_kcal_per_mol": 3.4}
{"reaction": "O=C(O)OCO = O=COC(=O)O + [H][H]", "heat_of_reaction_kcal_per_mol": 15.3}
{"reaction": "O=C(O)OCO + ClCl = O=C(O)OC(O)Cl + Cl", "heat_of_reaction_kcal_per_mol": -29.4}
{"reaction": "O=C(O)OCO + CN = CNC(=O)OCO + O", "heat_of_reaction_kcal_per_mol": -9.7}